Calculated bond lengths and angles (isolated molecules, atoms numbered as in the SMILES, hydrogens last):

Nc1ccc(CC(=O)/C=C/[N+](=O)[O-])cc1

bond     length (Å)
N1-C2    1.393
C2:C3    1.396
C3:C4    1.389
C4:C5    1.392
C5-C6    1.509
C6-C7    1.510
C7=O8    1.212
C7-C9    1.496
C9=C10   1.327
C10-N11  1.457
N11=O12  1.224
N11-O13  1.222
C5:C14   1.396
C14:C15  1.386
C15:C2   1.398
N1-H16   1.006
N1-H17   1.006
C3-H18   1.082
C4-H19   1.083
C6-H20   1.088
C6-H21   1.092
C9-H22   1.081
C10-H23  1.077
C14-H24  1.083
C15-H25  1.082

angle       value (degrees)
N1-C2-C3    120.7
N1-C2-C15   120.6
C3-C2-C15   118.6
C2-C3-C4    120.4
C3-C4-C5    121.2
C4-C5-C6    121.8
C4-C5-C14   118.1
C6-C5-C14   120.1
C5-C6-C7    109.6
C6-C7-O8    123.0
C6-C7-C9    115.7
O8-C7-C9    121.3
C7-C9-C10   119.8
C9-C10-N11  120.7

Nc1ccc(CC(=O)/C=C/c2ccccc2)cc1

bond     length (Å)
N1-C2    1.397
C2:C3    1.397
C3:C4    1.387
C4:C5    1.396
C5-C6    1.507
C6-C7    1.518
C7=O8    1.216
C7-C9    1.483
C9=C10   1.341
C10-C11  1.462
C11:C12  1.400
C12:C13  1.386
C13:C14  1.394
C14:C15  1.389
C15:C16  1.390
C5:C17   1.392
C17:C18  1.390
C18:C2   1.395
C16:C11  1.398
N1-H19   1.006
N1-H20   1.006
C3-H21   1.082
C4-H22   1.083
C6-H23   1.089
C6-H24   1.093
C9-H25   1.082
C10-H26  1.085
C12-H27  1.081
C13-H28  1.081
C14-H29  1.081
C15-H30  1.081
C16-H31  1.082
C17-H32  1.083
C18-H33  1.082

angle       value (degrees)
N1-C2-C3    120.6
N1-C2-C18   120.7
C3-C2-C18   118.6
C2-C3-C4    120.5
C3-C4-C5    121.2
C4-C5-C6    120.3
C4-C5-C17   117.9
C6-C5-C17   121.8
C5-C6-C7    111.5
C6-C7-O8    121.5
C6-C7-C9    116.0
O8-C7-C9    122.5
C7-C9-C10   120.6
C9-C10-C11  126.6

O=C(/C=C\B(O)O)CC(F)(F)F

bond    length (Å)
O1=C2   1.208
C2-C3   1.500
C3=C4   1.340
C4-B5   1.560
B5-O6   1.364
B5-O7   1.362
C2-C8   1.520
C8-C9   1.506
C9-F10  1.341
C9-F11  1.336
C9-F12  1.336
C3-H13  1.085
C4-H14  1.086
O6-H15  0.957
O7-H16  0.960
C8-H17  1.087
C8-H18  1.086

angle       value (degrees)
O1-C2-C3    120.3
O1-C2-C8    120.9
C3-C2-C8    118.6
C2-C3-C4    125.6
C3-C4-B5    125.6
C4-B5-O6    122.7
C4-B5-O7    119.3
O6-B5-O7    117.9
C2-C8-C9    111.8
C8-C9-F10   111.9
C8-C9-F11   111.0
C8-C9-F12   112.0
F10-C9-F11  107.2
F10-C9-F12  107.0

O=C(/C=C/B(O)O)CC1CC1

bond     length (Å)
O1=C2    1.213
C2-C3    1.494
C3=C4    1.340
C4-B5    1.561
B5-O6    1.366
B5-O7    1.360
C2-C8    1.512
C8-C9    1.498
C9-C10   1.501
C10-C11  1.506
C11-C9   1.499
C3-H12   1.084
C4-H13   1.087
O6-H14   0.957
O7-H15   0.959
C8-H16   1.095
C8-H17   1.096
C9-H18   1.080
C10-H19  1.079
C10-H20  1.080
C11-H21  1.080
C11-H22  1.079

angle       value (degrees)
O1-C2-C3    121.7
O1-C2-C8    122.5
C3-C2-C8    115.8
C2-C3-C4    121.9
C3-C4-B5    122.4
C4-B5-O6    123.0
C4-B5-O7    118.8
O6-B5-O7    118.2
C2-C8-C9    113.9
C8-C9-C10   119.0
C8-C9-C11   119.0
C10-C9-C11  60.3
C9-C10-C11  59.8
C10-C11-C9  60.0

O=C(/C=C/B(O)O)Cc1ccc(C(F)(F)F)cc1

bond     length (Å)
O1=C2    1.216
C2-C3    1.483
C3=C4    1.341
C4-B5    1.566
B5-O6    1.358
B5-O7    1.363
C2-C8    1.518
C8-C9    1.511
C9:C10   1.395
C10:C11  1.388
C11:C12  1.391
C12-C13  1.499
C13-F14  1.342
C13-F15  1.338
C13-F16  1.337
C12:C17  1.390
C17:C18  1.389
C18:C9   1.393
C3-H19   1.086
C4-H20   1.084
O6-H21   0.960
O7-H22   0.957
C8-H23   1.089
C8-H24   1.089
C10-H25  1.082
C11-H26  1.080
C17-H27  1.080
C18-H28  1.082

angle        value (degrees)
O1-C2-C3     119.6
O1-C2-C8     120.7
C3-C2-C8     119.7
C2-C3-C4     125.6
C3-C4-B5     124.4
C4-B5-O6     117.0
C4-B5-O7     124.4
O6-B5-O7     118.6
C2-C8-C9     110.4
C8-C9-C10    119.8
C8-C9-C18    121.2
C10-C9-C18   119.0
C9-C10-C11   120.6
C10-C11-C12  119.7

O=C(/C=C\B(O)O)Cc1ccc(C(F)(F)F)cc1

bond     length (Å)
O1=C2    1.221
C2-C3    1.481
C3=C4    1.347
C4-B5    1.580
B5-O6    1.347
B5-O7    1.365
C2-C8    1.516
C8-C9    1.509
C9:C10   1.393
C10:C11  1.389
C11:C12  1.390
C12-C13  1.500
C13-F14  1.336
C13-F15  1.338
C13-F16  1.341
C12:C17  1.391
C17:C18  1.388
C18:C9   1.395
C3-H19   1.085
C4-H20   1.086
O6-H21   0.973
O7-H22   0.960
C8-H23   1.088
C8-H24   1.091
C10-H25  1.082
C11-H26  1.080
C17-H27  1.080
C18-H28  1.082

angle        value (degrees)
O1-C2-C3     124.8
O1-C2-C8     119.8
C3-C2-C8     115.4
C2-C3-C4     127.5
C3-C4-B5     132.0
C4-B5-O6     126.2
C4-B5-O7     113.8
O6-B5-O7     120.0
C2-C8-C9     109.8
C8-C9-C10    121.3
C8-C9-C18    119.6
C10-C9-C18   119.1
C9-C10-C11   120.6
C10-C11-C12  119.6